**Computed isomers of C10H23BN2O6S (isolated molecules, 298.15 K, machine-learned potential, ±0.3 kcal/mol)**

| isomer | relative enthalpy (kcal/mol) |
| --- | --- |
| COC[C@]1(S(=O)(=O)CN(C)C)C[C@@H](B(O)O)N[C@H]1CO | 1.5 |
| COC[C@]1(S(=O)(=O)CN(C)C)C[C@@H](B(O)O)N[C@@H]1CO | 0.0 |
| COC[C@]1(S(=O)(=O)CN(C)C)C[C@H](B(O)O)N[C@@H]1CO | 1.0 |
| COC[C@]1(S(=O)(=O)CN(C)C)C[C@H](B(O)O)N[C@H]1CO | 0.4 |